Conformers of CC(=O)[C@@]1(NC(=O)CCl)CC[C@@H]2C[C@H](Cl)[C@@H](CN)CC[C@H]2C1, calculated (isolated molecules, atoms numbered as in the SMILES, hydrogens last, from a machine-learned potential, ±0.1 kcal/mol)

conformer: shape, relative energy (kcal/mol)
1: C1-C2-C4-N5 29°; C2-C4-N5-C6 60°; C4-N5-C6-O7 -7°; N5-C6-C8-Cl9 -5°; C14-C16-C17-N18 65°; C2 on C4 equatorial; N5 on C4 axial; C13 on C12 equatorial; C20 on C21 equatorial, 0.00
2: C1-C2-C4-N5 29°; C2-C4-N5-C6 60°; C4-N5-C6-O7 -7°; N5-C6-C8-Cl9 -6°; C14-C16-C17-N18 -166°; C2 on C4 equatorial; N5 on C4 axial; C13 on C12 equatorial; C20 on C21 equatorial, 1.43
3: C1-C2-C4-N5 29°; C2-C4-N5-C6 60°; C4-N5-C6-O7 -9°; N5-C6-C8-Cl9 -5°; C14-C16-C17-N18 -52°; C2 on C4 equatorial; N5 on C4 axial; C13 on C12 equatorial; C20 on C21 equatorial, 1.63
4: C1-C2-C4-N5 29°; C2-C4-N5-C6 61°; C4-N5-C6-O7 -9°; N5-C6-C8-Cl9 -9°; C14-C16-C17-N18 -55°; C2 on C4 equatorial; N5 on C4 axial; C13 on C12 equatorial; C20 on C21 equatorial, 2.88